**Conformers, calculated (isolated molecules, atoms numbered as in the SMILES, hydrogens last, ±0.004 eV)**

CC(=O)O[C@H](O)[C@H](O)CBr

conformer: shape | relative energy (eV)
1: C1-C2-O4-C5 -176°; C2-O4-C5-O6 -67°; O4-C5-O6-H15 70°; O4-C5-C7-O8 -61°; C5-C7-O8-H17 -78°; hydrogen bond O6-H···O3 2.14 Å | 0.000
2: C1-C2-O4-C5 -167°; C2-O4-C5-O6 63°; O4-C5-O6-H15 -102°; O4-C5-C7-O8 91°; C5-C7-O8-H17 -60°; hydrogen bond O6-H···O8 2.05 Å; hydrogen bond O8-H···O3 1.80 Å | 0.015
3: C1-C2-O4-C5 -179°; C2-O4-C5-O6 -67°; O4-C5-O6-H15 75°; O4-C5-C7-O8 -164°; C5-C7-O8-H17 -175°; hydrogen bond O6-H···O3 2.19 Å | 0.023
4: C1-C2-O4-C5 -178°; C2-O4-C5-O6 -67°; O4-C5-O6-H15 73°; O4-C5-C7-O8 -173°; C5-C7-O8-H17 -56°; hydrogen bond O6-H···O3 2.18 Å | 0.039
5: C1-C2-O4-C5 -178°; C2-O4-C5-O6 -65°; O4-C5-O6-H15 69°; O4-C5-C7-O8 68°; C5-C7-O8-H17 49°; hydrogen bond O6-H···O3 2.12 Å | 0.065

CC(=O)O[C@H](O)[C@@H](O)CBr

1: C1-C2-O4-C5 -177°; C2-O4-C5-O6 -68°; O4-C5-O6-H15 75°; O4-C5-C7-O8 179°; C5-C7-O8-H17 -48°; hydrogen bond O6-H···O3 2.19 Å | 0.000
2: C1-C2-O4-C5 -171°; C2-O4-C5-O6 68°; O4-C5-O6-H15 -102°; O4-C5-C7-O8 96°; C5-C7-O8-H17 -66°; hydrogen bond O6-H···O8 2.01 Å; hydrogen bond O8-H···O3 1.82 Å | 0.028
3: C1-C2-O4-C5 -179°; C2-O4-C5-O6 -65°; O4-C5-O6-H15 71°; O4-C5-C7-O8 -59°; C5-C7-O8-H17 75°; hydrogen bond O6-H···O3 2.14 Å | 0.051
4: C1-C2-O4-C5 -178°; C2-O4-C5-O6 -68°; O4-C5-O6-H15 76°; O4-C5-C7-O8 -172°; C5-C7-O8-H17 75°; hydrogen bond O6-H···O3 2.22 Å | 0.063
5: C1-C2-O4-C5 177°; C2-O4-C5-O6 -157°; O4-C5-O6-H15 -77°; O4-C5-C7-O8 72°; C5-C7-O8-H17 170°; hydrogen bond O6-H···O8 2.10 Å | 0.077